Calculated positions (nm), relaxed molecules. Atoms in no particular order

{"atoms": ["C", "H", "C", "C", "C", "C", "H", "C", "N", "H", "H", "H"],
 "positions": [[0.0776, 0.0015, -0.0427], [0.091, -0.2301, -0.0937], [-0.0695, 0.0363, -0.0412], [-0.0952, -0.1071, -0.0831], [0.0396, 0.1613, 0.1489], [0.0088, 0.0334, 0.0894], [-0.0095, -0.047, 0.1594], [0.0357, -0.138, -0.0842], [0.0644, 0.2646, 0.1947], [-0.1861, -0.1646, -0.091], [-0.1151, 0.1271, -0.077], [0.1583, 0.0625, -0.0795]]}

Bonds of each atom but hydrogen, with their lengths:
C1: C3 0.1512, C6 0.1523, C8 0.1515, H12 0.1076
C3: C1 0.1512, C4 0.1516, C6 0.1523, H11 0.1077
C4: C3 0.1516, C8 0.1345, H10 0.1078
C5: C6 0.1444, N9 0.1157
C6: C1 0.1523, C3 0.1523, C5 0.1444, H7 0.1082
C8: C1 0.1515, H2 0.1078, C4 0.1345
N9: C5 0.1157

Double bond: C4=C8
Triple bond: C5#N9

SMILES: N#C[C@@H]1[C@H]2C=C[C@@H]12

Atoms in the order of the SMILES: N9, C5, C6, C1, C8, C4, C3

---

{"atoms": ["H", "B", "C", "O", "C", "H", "O", "C", "H", "O", "H", "O", "C", "H", "H", "H", "C", "H", "O", "H", "H", "H", "O"],
 "positions": [[-0.022, 0.1476, 0.1459], [0.051, -0.0504, 0.214], [-0.1436, -0.0009, 0.0464], [0.1809, -0.0091, 0.2116], [0.0952, 0.0813, -0.2461], [-0.1487, -0.1932, 0.0415], [0.1152, -0.026, -0.298], [0.0222, 0.1023, -0.1166], [0.2399, -0.0777, 0.2437], [-0.2069, -0.1249, 0.0768], [-0.0711, -0.1929, 0.2583], [0.0228, -0.1741, 0.2645], [-0.0625, 0.0486, 0.1664], [-0.0388, 0.1923, -0.1241], [-0.1338, 0.0609, 0.2484], [0.0977, 0.1198, -0.0397], [-0.0613, -0.0194, -0.0805], [-0.2235, 0.0702, 0.0247], [0.0211, -0.1327, -0.0571], [-0.1306, -0.0414, -0.1625], [0.1882, 0.1725, -0.3793], [0.0692, -0.1491, -0.139], [0.1397, 0.1961, -0.2992]]}

Bonds of each atom but hydrogen, with their lengths:
B2: O4 0.1363, O12 0.1366, C13 0.1580
C3: O10 0.1425, C13 0.1531, C17 0.1524, H18 0.1091
O4: B2 0.1363, H9 0.0960
C5: O7 0.1209, C8 0.1501, O23 0.1341
O7: C5 0.1209
C8: C5 0.1501, H14 0.1090, H16 0.1092, C17 0.1519
O10: C3 0.1425, H6 0.0964
O12: B2 0.1366, H11 0.0960
C13: H1 0.1089, B2 0.1580, C3 0.1531, H15 0.1094
C17: C3 0.1524, C8 0.1519, O19 0.1420, H20 0.1096
O19: C17 0.1420, H22 0.0964
O23: C5 0.1341, H21 0.0966

Double bond: C5=O7

SMILES: O=C(O)C[C@@H](O)[C@@H](O)CB(O)O

Atoms in the order of the SMILES: O7, C5, O23, C8, C17, O19, C3, O10, C13, B2, O4, O12

---

{"atoms": ["H", "C", "C", "O", "H", "H", "H", "H", "H", "C", "C", "C", "H", "H", "C", "C", "H", "H"],
 "positions": [[0.0214, -0.06, -0.2309], [-0.0446, -0.1426, -0.2031], [0.0129, 0.0898, 0.0955], [-0.0729, -0.1398, -0.0647], [-0.1144, 0.2038, -0.0608], [-0.2436, -0.0232, -0.0717], [0.0044, -0.2373, -0.2239], [-0.2053, 0.0688, 0.1698], [-0.1363, -0.1358, -0.2623], [-0.1428, -0.0237, -0.0305], [-0.1275, 0.0374, 0.1024], [0.2474, 0.042, 0.1536], [0.2549, 0.1366, 0.2058], [0.0274, 0.1803, 0.154], [-0.0783, 0.11, -0.0221], [0.1343, 0.0045, 0.0939], [0.1274, -0.0903, 0.0427], [0.3353, -0.0208, 0.1523]]}

Bonds of each atom but hydrogen, with their lengths:
C2: H1 0.1093, O4 0.1413, H7 0.1086, H9 0.1094
C3: C11 0.1500, H14 0.1087, C15 0.1502, C16 0.1484
O4: C2 0.1413, C10 0.1398
C10: O4 0.1398, H6 0.1089, C11 0.1471, C15 0.1487
C11: C3 0.1500, H8 0.1076, C10 0.1471, C15 0.1523
C12: H13 0.1083, C16 0.1333, H18 0.1080
C15: C3 0.1502, H5 0.1077, C10 0.1487, C11 0.1523
C16: C3 0.1484, C12 0.1333, H17 0.1080

Double bond: C12=C16

SMILES: C=C[C@@H]1[C@@H]2[C@H](OC)[C@H]12

Atoms in the order of the SMILES: C12, C16, C3, C11, C10, O4, C2, C15

---

{"atoms": ["H", "H", "H", "Cl", "H", "H", "C", "H", "H", "H", "H", "C", "H", "H", "H", "H", "C", "Br", "H", "C", "H", "C", "C", "H", "Si", "C"],
 "positions": [[-0.2608, -0.0656, -0.0979], [-0.1779, -0.0256, -0.2482], [-0.2361, 0.2417, 0.0831], [0.2375, -0.0929, 0.292], [0.0984, -0.0463, -0.1175], [0.1356, 0.0466, 0.0269], [0.0175, -0.1304, 0.0643], [-0.2989, 0.0842, -0.1821], [-0.0987, 0.3197, -0.1845], [-0.1973, 0.0888, 0.1615], [0.2996, -0.1043, 0.0652], [0.1276, -0.2329, 0.0875], [-0.0135, -0.0954, 0.1631], [-0.0678, -0.1831, 0.0213], [0.0585, 0.3031, -0.1065], [0.0236, 0.214, -0.2547], [-0.0192, 0.2489, -0.1606], [0.1683, -0.3281, -0.0793], [0.0935, -0.311, 0.1549], [-0.2176, 0.0163, -0.1557], [0.3321, -0.2558, 0.1517], [-0.1559, 0.1699, 0.1013], [0.0569, -0.0112, -0.0225], [-0.0794, 0.2198, 0.1609], [-0.085, 0.1063, -0.0595], [0.2596, -0.1769, 0.1354]]}

Bonds of each atom but hydrogen, with their lengths:
Cl4: C26 0.1791
C7: C12 0.1522, H13 0.1093, H14 0.1091, C23 0.1526
C12: C7 0.1522, Br18 0.1963, H19 0.1087, C26 0.1512
C17: H9 0.1091, H15 0.1091, H16 0.1091, Si25 0.1868
Br18: C12 0.1963
C20: H1 0.1092, H2 0.1090, H8 0.1092, Si25 0.1869
C22: H3 0.1092, H10 0.1092, H24 0.1091, Si25 0.1869
C23: H5 0.1094, H6 0.1094, C7 0.1526, Si25 0.1879
Si25: C17 0.1868, C20 0.1869, C22 0.1869, C23 0.1879
C26: Cl4 0.1791, H11 0.1086, C12 0.1512, H21 0.1084

SMILES: C[Si](C)(C)CC[C@@H](Br)CCl

Atoms in the order of the SMILES: C22, Si25, C20, C17, C23, C7, C12, Br18, C26, Cl4

---

{"atoms": ["C", "H", "C", "H", "S", "C", "H", "C", "N", "O", "H", "H", "C", "O", "H", "N", "C", "H", "H", "O"],
 "positions": [[0.137, -0.0615, -0.011], [-0.1248, 0.2412, 0.0654], [-0.0353, 0.0482, 0.068], [0.1789, -0.2718, -0.1876], [0.2985, -0.1008, -0.0744], [0.2401, -0.1881, -0.2202], [0.1827, -0.1183, -0.2807], [-0.1335, 0.1478, 0.1203], [0.0491, -0.1553, 0.022], [-0.3153, -0.0116, 0.1178], [0.1427, 0.1608, -0.0023], [-0.4503, 0.171, 0.1269], [-0.277, 0.1027, 0.1186], [0.3556, 0.0282, -0.1194], [0.3281, -0.2227, -0.2738], [-0.0549, -0.0856, 0.0705], [0.0907, 0.0683, 0.0155], [-0.1113, 0.1717, 0.2248], [-0.1404, -0.1317, 0.0968], [-0.3609, 0.2072, 0.1231]]}

Bonds of each atom but hydrogen, with their lengths:
C1: S5 0.1779, N9 0.1327, C17 0.1403
C3: C8 0.1493, N16 0.1353, C17 0.1380
S5: C1 0.1779, C6 0.1797, O14 0.1481
C6: H4 0.1087, S5 0.1797, H7 0.1088, H15 0.1087
C8: H2 0.1087, C3 0.1493, C13 0.1504, H18 0.1095
N9: C1 0.1327, N16 0.1343
O10: C13 0.1205
C13: C8 0.1504, O10 0.1205, O20 0.1341
O14: S5 0.1481
N16: C3 0.1353, N9 0.1343, H19 0.1006
C17: C1 0.1403, C3 0.1380, H11 0.1076
O20: H12 0.0965, C13 0.1341

Double bonds: S5=O14, O10=C13
Aromatic bonds: C1:N9, C1:C17, C3:N16, C3:C17, N9:N16

SMILES: C[S@@](=O)c1cc(CC(=O)O)[nH]n1

Atoms in the order of the SMILES: C6, S5, O14, C1, C17, C3, C8, C13, O10, O20, N16, N9

---

{"atoms": ["H", "C", "H", "H", "O", "C", "H", "H", "O", "H", "C", "H", "H", "N", "C", "C", "H", "C", "C", "H", "C", "O", "H"],
 "positions": [[-0.4195, 0.0175, 0.1206], [0.2019, 0.0814, -0.2212], [0.1592, 0.181, -0.2323], [-0.2188, 0.0259, 0.0069], [-0.064, 0.0586, -0.1455], [0.4665, 0.0909, -0.251], [0.5721, 0.0945, -0.2625], [0.0119, -0.0458, 0.2476], [-0.1738, -0.137, 0.2741], [-0.0147, -0.1585, 0.0541], [0.1649, 0.0249, -0.0846], [0.2074, -0.0746, -0.0699], [-0.4341, -0.1482, 0.1818], [-0.1718, -0.0263, 0.0791], [-0.3838, -0.0526, 0.1956], [-0.2355, -0.0758, 0.1876], [0.1577, 0.0201, -0.2997], [0.3468, 0.0873, -0.239], [-0.0313, -0.0504, 0.0634], [-0.4081, -0.016, 0.2949], [0.0163, 0.0167, -0.0652], [0.0452, 0.0002, 0.1693], [0.2054, 0.0858, -0.0037]]}

Bonds of each atom but hydrogen, with their lengths:
C2: H3 0.1089, C11 0.1524, H17 0.1090, C18 0.1461
O5: C21 0.1210
C6: H7 0.1063, C18 0.1204
O9: C16 0.1226
C11: C2 0.1524, H12 0.1092, C21 0.1501, H23 0.1091
N14: H4 0.1007, C16 0.1352, C19 0.1434
C15: H1 0.1087, H13 0.1089, C16 0.1503, H20 0.1086
C16: O9 0.1226, N14 0.1352, C15 0.1503
C18: C2 0.1461, C6 0.1204
C19: H10 0.1098, N14 0.1434, C21 0.1527, O22 0.1401
C21: O5 0.1210, C11 0.1501, C19 0.1527
O22: H8 0.0967, C19 0.1401

Double bonds: O5=C21, O9=C16
Triple bond: C6#C18

SMILES: C#CCCC(=O)[C@@H](O)NC(C)=O

Atoms in the order of the SMILES: C6, C18, C2, C11, C21, O5, C19, O22, N14, C16, C15, O9